Bond lengths and angles, calculated (isolated molecules, atoms numbered as in the SMILES, hydrogens last)

Nc1cccnc1:

bond: length (Å)
N1-C2: 1.394
C2:C3: 1.392
C3:C4: 1.387
C4:C5: 1.389
C5:N6: 1.336
N6:C7: 1.330
C7:C2: 1.398

angle: value (degrees)
N1-C2-C3: 121.8
N1-C2-C7: 120.7
C3-C2-C7: 117.5
C2-C3-C4: 118.8
C3-C4-C5: 119.2
C4-C5-N6: 122.7
C5-N6-C7: 117.7
N6-C7-C2: 124.1

C/C(=C\C#N)C(=O)O:

bond: length (Å)
C1-C2: 1.491
C2=C3: 1.343
C3-C4: 1.428
C4#N5: 1.159
C2-C6: 1.489
C6=O7: 1.204
C6-O8: 1.346

angle: value (degrees)
C1-C2-C3: 125.0
C1-C2-C6: 115.7
C3-C2-C6: 119.3
C2-C3-C4: 122.0
C3-C4-N5: 179.4
C2-C6-O7: 123.2
C2-C6-O8: 113.9
O7-C6-O8: 122.9